Torsional energies (computed, isolated molecules, the rest relaxed at each angle, atoms numbered as in the SMILES, hydrogens last, ±0.4 kJ/mol)

c1ccc(-c2ccc[nH]2)cc1:

C3-C4-C5-C6 angle (degrees)	energy (kJ/mol)
0	1.2
60	5.9
120	5.8
180	1.2
240	5.8
300	5.9

C=CCC#CC:

C1-C2-C3-C4 angle (degrees)	energy (kJ/mol)
0	0.0
60	12.4
120	2.8
180	9.9
240	2.8
300	12.4

NC(=O)[C@@H]1CCC1=O:

N1-C2-C4-C5 angle (degrees)	energy (kJ/mol)
0	27.5
60	17.7
120	2.9
180	4.5
240	14.7
300	26.1